# Computed vibrations (gas phase, harmonic)

## N#C/C=N\C(=O)CC(F)(F)F, C5H3F3N2O

Frequencies (harmonic, cm-1): 22, 42, 80, 105, 139, 202, 271, 320, 340, 402, 468, 531, 542, 564, 634, 722, 755, 832, 875, 936, 955, 984, 1088, 1196, 1225, 1287, 1322, 1378, 1402, 1468, 1685, 1787, 2275, 3098, 3168, 3173
Zero-point energy: 2.248 eV
Entropy at 298.15 K (vibrations below 60 cm^-1 counted as 60): 425.5 J/(mol K)
Rotational constants (GHz): 1.687, 0.880, 0.769

## N#C/C=N\C(=O)CC(F)F, C5H4F2N2O

Frequencies (harmonic, cm-1): 28, 34, 88, 103, 142, 212, 265, 350, 362, 448, 532, 549, 581, 666, 719, 872, 911, 933, 969, 1068, 1098, 1150, 1169, 1248, 1341, 1397, 1405, 1443, 1461, 1679, 1794, 2272, 3059, 3122, 3139, 3176
Zero-point energy: 2.467 eV
Entropy at 298.15 K (vibrations below 60 cm^-1 counted as 60): 416.3 J/(mol K)
Rotational constants (GHz): 2.633, 0.699, 0.634